**Bond dissociation enthalpies of CC(C)(C)C(C)(C)CS, calculated (isolated molecules, 298.15 K, ±0.5 kcal/mol)**

bond: radicals formed, bond dissociation enthalpy (kcal/mol)
- C-C: [CH3] + C[C](C)C(C)(C)CS, 83.1
- C-C: C[C](C)C + C[C](C)CS, 76.3
- C-C: C[C](CS)C(C)(C)C + [CH3], 82.2
- C-C: C[C](C)C(C)(C)C + [CH2]S, 77.7
- C-S: [CH2]C(C)(C)C(C)(C)C + [SH], 73.9
- C-H: [CH2]C(C)(C)C(C)(C)CS + [H], 101.3
- C-H: [CH2]C(C)(CS)C(C)(C)C + [H], 101.3
- C-H: CC(C)(C)C(C)(C)[CH]S + [H], 93.5
- S-H: CC(C)(C)C(C)(C)C[S] + [H], 86.4